## Reaction thermochemistry (calculated, gas phase, 298.15 K, machine-learned potential, ±0.8 kcal/mol)

reaction: type | heat of reaction (kcal/mol)
CCCNS(=O)(=O)c1cccc(C(C)(C)C)c1 + chlorine, ClCl = CCCNS(=O)(=O)c1ccc(Cl)c(C(C)(C)C)c1 + hydrogen chloride, Cl: chlorination of the aromatic ring | -25.5
CCCNS(=O)(=O)c1cccc(C(C)C)c1 + chlorine, ClCl = CCCNS(=O)(=O)c1cccc(C(C)C)c1Cl + hydrogen chloride, Cl: chlorination of the aromatic ring | -26.1
CCCNS(=O)(=O)c1cccc(C(F)(F)F)c1 + methane, C = ethane, CC + CCNS(=O)(=O)c1cccc(C(F)(F)F)c1: exchange of groups with methane | 2.8
CCCNS(=O)(=O)c1cccc(C)c1 + methane, C = propane, CCC + CNS(=O)(=O)c1cccc(C)c1: exchange of groups with methane | 4.7
CCCNS(=O)(=O)c1cccc(CC)c1 + methane, C = ethane, CC + CCNS(=O)(=O)c1cccc(CC)c1: exchange of groups with methane | 2.8
CCCNS(=O)(=O)c1cccc(CN)c1 + methane, C = propane, CCC + CNS(=O)(=O)c1cccc(CN)c1: exchange of groups with methane | 4.7
CCCNS(=O)(=O)c1cccc(Cl)c1 + chlorine, ClCl = O=S(=O)(NCCCCl)c1cccc(Cl)c1 + hydrogen chloride, Cl: chlorination of a saturated carbon | -29.1
CCCNS(=O)(=O)c1cccc(O)c1 + chlorine, ClCl = CCC(Cl)NS(=O)(=O)c1cccc(O)c1 + hydrogen chloride, Cl: chlorination of a saturated carbon | -32.7
CCCNS(=O)(=O)c1cccc(S(C)(=O)=O)c1 + chlorine, ClCl = CS(=O)(=O)c1cccc(S(=O)(=O)NCCCCl)c1 + hydrogen chloride, Cl: chlorination of a saturated carbon | -29.7
CCCNS(=O)(=O)c1cccc([N+](=O)[O-])c1 + chlorine, ClCl = O=[N+]([O-])c1cccc(S(=O)(=O)NCCCCl)c1 + hydrogen chloride, Cl: chlorination of a saturated carbon | -29.2
CCCNS(=O)(=O)c1ccccc1 + methane, C = ethane, CC + CCNS(=O)(=O)c1ccccc1: exchange of groups with methane | 2.7
CCNS(=O)(=O)c1cccc(C)c1 + chlorine, ClCl = CCNS(=O)(=O)c1cccc(CCl)c1 + hydrogen chloride, Cl: chlorination of a saturated carbon | -26.9